Isomers (calculated, isolated molecules, 298.15 K, machine-learned potential, ±0.01 eV)

**C15H32N2S**

| isomer | enthalpy above the lowest of these (eV) |
| --- | --- |
| CS[C@@H]1CN[C@](C(C)(C)C)(C(C)(C)CN(C)C)C1 | 0.000 |
| CS[C@@H]1CN[C@@](C(C)(C)C)(C(C)(C)CN(C)C)C1 | 0.012 |

**C8H7BrO3**

| isomer | enthalpy above the lowest of these (eV) |
| --- | --- |
| O=C(/C=C(\O)Br)Cc1ccco1 | 0.000 |
| O=C(/C=C(/O)Br)Cc1ccco1 | 0.510 |

**C4H5F2NO2**

| isomer | enthalpy above the lowest of these (eV) |
| --- | --- |
| O=[N+]([O-])C/C=C\C(F)F | 0.106 |
| O=[N+]([O-])C/C=C/C(F)F | 0.000 |